## Computed bond dissociation enthalpies (gas phase, 298.15 K, ±0.02 eV)

### Clc1ccc(C2CC=CCC2)cc1

bond: radicals formed, bond dissociation enthalpy (eV)
C-H: Clc1ccc(C2C[CH]C=CC2)cc1 + [H], 3.639
C-H: Clc1ccc(C2[CH]C=CCC2)cc1 + [H], 3.650
C-H: Clc1ccc([C]2CC=CCC2)cc1 + [H], 3.801
C-Cl: [Cl] + [c]1ccc(C2CC=CCC2)cc1, 4.218
C-H: Clc1ccc(C2[CH]CC=CC2)cc1 + [H], 4.287
C-C: Clc1cc[c]cc1 + [CH]1CC=CCC1, 4.453
C-H: Clc1ccc(C2C[C]=CCC2)cc1 + [H], 4.742
C-H: Clc1ccc(C2CC=[C]CC2)cc1 + [H], 4.756
C-H: Clc1c[c]c(C2CC=CCC2)cc1 + [H], 4.889
C-H: Clc1[c]cc(C2CC=CCC2)cc1 + [H], 4.951

### FC(F)(F)C1C=CCCC1

C-H: FC(F)(F)C1C=C[CH]CC1 + [H], 3.652
C-H: FC(F)(F)[C]1C=CCCC1 + [H], 3.660
C-C: F[C](F)F + [CH]1C=CCCC1, 3.691
C-H: FC(F)(F)C1C=CC[CH]C1 + [H], 4.295
C-H: FC(F)(F)C1[CH]CCC=C1 + [H], 4.325
C-H: FC(F)(F)C1C=[C]CCC1 + [H], 4.757
C-H: FC(F)(F)C1[C]=CCCC1 + [H], 4.811
C-F: [F] + F[C](F)C1C=CCCC1, 5.546

### FC(F)(F)C1C=CCCC1S

C-S: FC(F)(F)C1[CH]CCC=C1 + [SH], 3.180
C-C: F[C](F)F + SC1[CH]C=CCC1, 3.580
C-H: FC(F)(F)C1C=C[CH]CC1S + [H], 3.650
C-H: FC(F)(F)[C]1C=CCCC1S + [H], 3.656
S-H: FC(F)(F)C1C=CCCC1[S] + [H], 3.810
C-H: FC(F)(F)C1C=CCC[C]1S + [H], 4.030
C-H: FC(F)(F)C1C=CC[CH]C1S + [H], 4.229
C-H: FC(F)(F)C1C=[C]CCC1S + [H], 4.757
C-H: FC(F)(F)C1[C]=CCCC1S + [H], 4.811
C-F: [F] + F[C](F)C1C=CCCC1S, 5.505